Bond lengths and angles (computed, isolated molecules, atoms numbered as in the SMILES, hydrogens last)

ClCc1cccnc1C1CCC1

bond,length (Å)
Cl1-C2,1.800
C2-C3,1.493
C3:C4,1.388
C4:C5,1.388
C5:C6,1.386
C6:N7,1.336
N7:C8,1.335
C8-C9,1.499
C9-C10,1.541
C10-C11,1.544
C11-C12,1.543
C8:C3,1.406
C12-C9,1.556

angle,value (degrees)
Cl1-C2-C3,111.7
C2-C3-C4,119.9
C2-C3-C8,121.5
C4-C3-C8,118.5
C3-C4-C5,119.4
C4-C5-C6,117.9
C5-C6-N7,123.6
C6-N7-C8,118.5
N7-C8-C9,117.2
N7-C8-C3,122.0
C9-C8-C3,120.8
C8-C9-C10,119.8
C8-C9-C12,118.3
C10-C9-C12,87.7

ClCc1ncccc1-c1ccncc1

bond,length (Å)
Cl1-C2,1.794
C2-C3,1.498
C3:N4,1.338
N4:C5,1.330
C5:C6,1.390
C6:C7,1.384
C7:C8,1.396
C8-C9,1.480
C9:C10,1.395
C10:C11,1.389
C11:N12,1.335
N12:C13,1.335
C13:C14,1.390
C8:C3,1.402
C14:C9,1.394

angle,value (degrees)
Cl1-C2-C3,110.8
C2-C3-N4,114.4
C2-C3-C8,122.7
N4-C3-C8,122.9
C3-N4-C5,118.5
N4-C5-C6,123.2
C5-C6-C7,118.2
C6-C7-C8,119.8
C7-C8-C9,118.9
C7-C8-C3,117.4
C9-C8-C3,123.7
C8-C9-C10,120.1
C8-C9-C14,122.5
C10-C9-C14,117.3

Clc1ccc(-c2cccnc2-c2cccs2)cc1

bond,length (Å)
Cl1-C2,1.731
C2:C3,1.389
C3:C4,1.387
C4:C5,1.396
C5-C6,1.483
C6:C7,1.394
C7:C8,1.385
C8:C9,1.389
C9:N10,1.329
N10:C11,1.344
C11-C12,1.473
C12:C13,1.374
C13:C14,1.416
C14:C15,1.367
C15:S16,1.707
C5:C17,1.394
C17:C18,1.390
C18:C2,1.387
C11:C6,1.407
S16:C12,1.726

angle,value (degrees)
Cl1-C2-C3,119.4
Cl1-C2-C18,119.4
C3-C2-C18,121.2
C2-C3-C4,119.1
C3-C4-C5,120.8
C4-C5-C6,120.4
C4-C5-C17,118.9
C6-C5-C17,120.6
C5-C6-C7,118.8
C5-C6-C11,123.4
C7-C6-C11,117.8
C6-C7-C8,120.1
C7-C8-C9,117.7
C8-C9-N10,123.5